# Geometry and vibrations of O=C1C[C@H](CO)C(=O)N1, C5H7NO3 (computed, gas phase, Å, at the energy minimum)

16
O=C1C[C@H](CO)C(=O)N1 C5H7NO3
H -1.02 0.93 2.04
C 1.86 -0.12 -0.78
C -0.41 -0.61 -0.97
O -2.52 0.06 1.01
C 1.17 0.71 0.28
H 1.08 -1.54 -2.14
N 0.87 -0.86 -1.43
H 1.48 0.32 1.25
H -0.78 1.39 -0.41
O -1.40 -1.21 -1.33
C -1.14 0.15 1.29
C -0.33 0.51 0.05
O 3.03 -0.17 -1.04
H -0.75 -0.78 1.71
H 1.50 1.74 0.22
H -2.61 -0.53 0.25

Frequencies (harmonic, cm-1): 51, 135, 157, 207, 311, 369, 413, 535, 546, 560, 638, 660, 669, 731, 804, 889, 919, 1020, 1071, 1098, 1121, 1192, 1206, 1227, 1279, 1308, 1342, 1371, 1378, 1389, 1459, 1471, 1522, 1791, 1844, 2990, 3065, 3072, 3097, 3140, 3622, 3756
Zero-point energy: 332 kJ/mol
Entropy at 298.15 K (vibrations below 60 cm^-1 counted as 60): 371.4 J/(mol K)
Rotational constants (GHz): 3.488, 1.173, 0.913